Isomers (computed, isolated molecules, 298.15 K, machine-learned potential, ±0.008 eV):

**C4H8BNO3**

| isomer | ΔH relative to the lowest isomer listed (eV) |
| --- | --- |
| O/N=C/[C@@H]1C[C@H]1B(O)O | 0.000 |
| O/N=C\[C@@H]1C[C@H]1B(O)O | 0.010 |
| O/N=C/[C@@H]1C[C@@H]1B(O)O | 0.037 |
| O/N=C\[C@@H]1C[C@@H]1B(O)O | 0.047 |

**C9H9N3O3**

| isomer | ΔH relative to the lowest isomer listed (eV) |
| --- | --- |
| COC(=O)[C@@H]1c2nonc2C[C@]1(C)C#N | 0.000 |
| COC(=O)[C@@H]1c2nonc2C[C@@]1(C)C#N | 0.034 |

**C4H4ClFO**

| isomer | ΔH relative to the lowest isomer listed (eV) |
| --- | --- |
| O=C[C@@H](F)/C=C/Cl | 0.000 |
| O=C[C@@H](F)/C=C\Cl | 0.029 |